A relaxed molecule: calculated positions (Å); atoms in the order of the SMILES, hydrogens last

**O=C1NC(=O)[C@@H](c2ccc(F)cc2)[C@@H]1Br**

Positions:
O1 1.878 -3.004 -1.960
C2 1.738 -2.106 -1.176
N3 2.552 -0.994 -1.067
C4 2.158 -0.064 -0.120
O5 2.726 0.968 0.110
C6 0.892 -0.591 0.551
C7 -0.270 0.362 0.436
C8 -1.205 0.429 1.467
C9 -2.322 1.250 1.363
C10 -2.483 2.001 0.213
F11 -3.554 2.799 0.107
C12 -1.573 1.962 -0.828
C13 -0.463 1.135 -0.706
C14 0.637 -1.943 -0.134
Br15 0.706 -3.440 1.092
H16 3.368 -0.865 -1.644
H17 1.132 -0.740 1.604
H18 -1.061 -0.162 2.362
H19 -3.054 1.316 2.155
H20 -1.732 2.573 -1.703
H21 0.263 1.114 -1.509
H22 -0.335 -1.999 -0.615

Bonds of each atom but hydrogen, with their lengths:
O1: C2 1.200
C2: O1 1.200, N3 1.382, C14 1.525
N3: C2 1.382, C4 1.385, H16 1.008
C4: N3 1.385, O5 1.200, C6 1.527
O5: C4 1.200
C6: C4 1.527, C7 1.507, C14 1.537, H17 1.090
C7: C6 1.507, C8 1.393, C13 1.392
C8: C7 1.393, C9 1.390, H18 1.082
C9: C8 1.390, C10 1.383, H19 1.080
C10: C9 1.383, F11 1.340, C12 1.383
F11: C10 1.340
C12: C10 1.383, C13 1.390, H20 1.079
C13: C7 1.392, C12 1.390, H21 1.083
C14: C2 1.525, C6 1.537, Br15 1.936, H22 1.086
Br15: C14 1.936

Double bonds: O1=C2, C4=O5
Aromatic bonds: C7:C8, C7:C13, C8:C9, C9:C10, C10:C12, C12:C13

C6 [C@@H]: H17, C7, C14 clockwise seen from C4